Reaction thermochemistry (calculated, isolated molecules, 298.15 K, machine-learned potential, ±3 kJ/mol):

{"reaction": "CC(=O)Nc1ccc(C(C)=O)[nH]1 + C = CC + CC(=O)Nc1ccc(C=O)[nH]1", "type": "exchange of groups with methane", "reaction_enthalpy_kj_per_mol": 39}